Geometry (computed, isolated molecules, Å, at the energy minimum)

19
C5H9NO4
H -0.6030 -0.8778 -1.6731
H 0.5385 -2.1630 1.3636
C 0.1504 0.0673 2.0630
N 1.0952 -0.5350 2.9316
H 0.1614 1.4859 -3.3107
O -0.1219 -1.8552 0.7012
C -1.3799 0.0555 0.1088
C -0.3947 -0.5987 1.0187
O 1.4257 -1.7229 2.7326
H 1.7362 1.6767 -2.5086
H -0.0670 1.0922 2.2950
C -0.8582 0.1247 -1.3143
O 1.5501 0.1354 3.8425
H -1.6315 0.5381 -1.9714
H 1.1604 0.0567 -2.9605
C 0.8595 1.0424 -2.5946
H -2.2994 -0.5319 0.1225
O 0.2804 0.9511 -1.3122
H -1.6021 1.0587 0.4660

Structure: COCC/C(O)=C/[N+](=O)[O-]

31
C14H13BO3
B -2.0803 1.9820 2.3710
O -2.8234 1.7652 1.2443
H -3.5335 2.9969 3.1388
C 1.4217 1.3885 3.8656
C 1.9918 0.5335 2.9320
C 0.6797 -1.0076 -4.3884
O 0.2229 -1.1338 -0.7429
C -0.0327 0.5848 1.6450
C -1.2359 -1.7028 -2.4964
H -0.3274 2.5081 4.4128
H -1.9611 -1.9735 -1.7426
H -0.7940 -1.5389 -5.8544
H 1.4248 -0.7282 -5.1196
C 1.9456 -0.7830 0.8614
C -0.6224 1.4501 2.5691
H 1.9928 1.6978 4.7298
C 1.2767 0.1129 1.8041
H -2.3574 1.2718 0.5693
C 0.0177 -1.2524 -2.0976
C 1.4987 -1.3087 -0.2847
H 2.1186 -1.9560 -0.8914
C 0.9804 -0.8946 -3.0334
H -2.4974 -2.1527 -4.1623
C 0.1217 1.8438 3.6877
H 3.0056 0.1812 3.0733
H -0.5882 0.2499 0.7812
C -1.5243 -1.8012 -3.8503
O -2.6483 2.7102 3.3721
H 2.9563 -1.0715 1.1200
H 1.9384 -0.5129 -2.7118
C -0.5669 -1.4589 -4.8018

Structure: OB(O)c1cccc(/C=C\Oc2ccccc2)c1

27
C6H15N5O
N 1.6801 -0.6994 2.2464
C 0.6809 1.0098 -0.8704
H -0.8684 -1.7447 -0.9217
N -0.2895 -0.2930 0.8786
H -0.4928 2.1923 3.3381
H 1.7368 1.8449 2.2638
H 2.1334 -0.5096 -0.3080
H -1.6995 -1.7521 -4.2837
H 1.8398 -1.5744 1.7623
N 0.8140 1.5086 2.0093
H 1.0554 -0.9217 3.0133
H 2.6040 1.1146 0.1972
C -2.0036 -1.8474 -3.2450
N 0.0202 1.3363 3.1881
H -3.0906 -1.8978 -3.2184
C 0.9947 0.2131 1.3482
H -1.0029 -0.1005 1.5699
H 0.6051 1.1795 4.0011
H 0.5621 2.0764 -0.6973
H 0.8735 0.8518 -1.9276
C -1.5646 -0.6116 -2.4975
O -1.7560 0.5136 -2.9338
H -1.5949 -2.7647 -2.8268
C 1.7561 0.4477 0.0533
H -1.4427 0.9687 -0.4046
N -0.9532 -0.8220 -1.3087
C -0.5972 0.2815 -0.4263

Structure: CC(=O)N[C@@H]1CC[C@@](N)(NN)N1

27
C6H15N5O
H 1.8982 1.4398 -0.1955
C 1.5109 0.6033 0.3784
H -1.0087 3.9383 -2.3251
C 0.0304 0.7747 0.7154
H -2.0324 2.4864 -2.2651
N -1.2782 -3.1739 0.0062
N -0.6982 1.3847 -0.3920
H 2.4851 -1.2238 -0.3813
C 0.4903 -1.5701 0.4197
H 2.0804 0.5374 1.3078
C 1.5172 -0.7302 -0.3548
H -1.0181 -3.8586 0.7020
H -0.1189 1.3881 1.6036
H -1.4786 0.8590 -0.7450
H -0.7319 -0.7582 1.8625
H -1.8364 -2.4656 0.4776
H 1.6134 -3.0321 1.2567
H 1.1783 -0.5898 -1.3831
C -1.5578 3.2655 -1.6726
O 0.1928 3.4253 -0.0465
H -2.3272 3.8450 -1.1653
C -0.6088 2.7179 -0.6358
H -0.2899 -2.1506 -1.3512
H 1.5427 -1.6718 2.1681
N 1.0034 -2.2898 1.5752
N -0.4844 -0.5739 0.9018
N -0.0734 -2.5770 -0.4617

Structure: CC(=O)N[C@@H]1CC[C@](N)(NN)N1